Computed bonds broken and formed (gas phase, 298.15 K, bond dissociation enthalpies in kcal/mol, from a machine-learned potential, ±0.5 kcal/mol)

COC1CCC(C#N)C1 + hydrogen peroxide (OO) → N#CC1CCC(O)C1 + methyl hydroperoxide (COO); broken C-O in COC1CCC(C#N)C1 84.4, O-O in hydrogen peroxide (OO) 50.1; formed C-O in N#CC1CCC(O)C1 93.4, O-O in methyl hydroperoxide (COO) 44.1; ΔH 134.5 - 137.5 = -3.0 kcal/mol